Electron affinities of radicals (computed, gas phase, 298.15 K, ±0.5 kcal/mol):

radical: anion | electron affinity (kcal/mol)
[NH]C1CC1CO: [NH-]C1CC1CO | 30.5
NC1CC1C[O]: NC1CC1C[O-] | 43.6
[CH2]C(=O)OCSCS: [CH2-]C(=O)OCSCS | 54.7
CC(=O)OCSC[S]: CC(=O)OCSC[S-] | 59.2
[CH2]S(=O)(=O)CNc1cccc([N+](=O)[O-])c1: [CH2-]S(=O)(=O)CNc1cccc([N+](=O)[O-])c1 | 63.8
CS(=O)(=O)[CH]Nc1cccc([N+](=O)[O-])c1: CS(=O)(=O)[CH-]Nc1cccc([N+](=O)[O-])c1 | 51.2
CS(=O)(=O)C[N]c1cccc([N+](=O)[O-])c1: CS(=O)(=O)C[N-]c1cccc([N+](=O)[O-])c1 | 66.8